Calculated positions (Å), molecules relaxed and distorted. Atoms in the order of the SMILES, hydrogens last

N#C[C@H]1C(=O)N[C@H]1CC(=O)O

Relaxed:
atom x y z
N1 -2.327 -2.200 -0.935
C2 -1.585 -1.381 -1.277
C3 -0.632 -0.357 -1.656
C4 -1.128 1.122 -1.558
O5 -1.979 1.761 -2.101
N6 -0.176 1.395 -0.622
C7 0.415 0.062 -0.579
C8 0.331 -0.621 0.767
C9 1.143 0.127 1.788
O10 1.672 1.194 1.599
O11 1.205 -0.528 2.956
H12 -0.200 -0.577 -2.629
H13 0.117 2.251 -0.183
H14 1.435 0.041 -0.960
H15 -0.700 -0.664 1.120
H16 0.688 -1.650 0.712
H17 1.723 0.023 3.558

1.712 eV higher:
atom x y z
N1 -2.348 -2.238 -1.011
C2 -1.600 -1.367 -1.285
C3 -0.598 -0.309 -1.639
C4 -1.123 1.207 -1.613
O5 -1.994 1.718 -2.072
N6 -0.111 1.381 -0.626
C7 0.384 0.072 -0.574
C8 0.302 -0.688 0.729
C9 1.148 0.162 1.860
O10 1.702 1.175 1.518
O11 1.168 -0.612 3.002
H12 -0.186 -0.594 -2.721
H13 0.097 2.217 -0.142
H14 1.423 0.052 -1.015
H15 -0.687 -0.724 1.167
H16 0.670 -1.633 0.735
H17 1.744 0.012 3.512

NC[C@H](O)/C=C\CC(=O)O

Relaxed:
atom x y z
N1 -2.656 -0.487 -2.030
C2 -1.828 -1.203 -1.071
C3 -0.557 -0.475 -0.659
O4 0.185 -0.250 -1.851
C5 0.255 -1.283 0.306
C6 0.898 -0.808 1.375
C7 0.906 0.628 1.818
C8 1.758 1.524 0.950
O9 1.983 1.373 -0.224
O10 2.226 2.578 1.638
H11 -2.076 -0.211 -2.812
H12 -3.000 0.370 -1.616
H13 -2.420 -1.420 -0.181
H14 -1.540 -2.158 -1.514
H15 -0.835 0.487 -0.213
H16 0.968 0.247 -1.588
H17 0.364 -2.334 0.063
H18 1.497 -1.489 1.967
H19 -0.095 1.062 1.789
H20 1.252 0.724 2.844
H21 2.712 3.125 1.008

7.407 eV higher:
atom x y z
N1 -2.721 -0.497 -1.974
C2 -1.800 -1.118 -1.176
C3 -0.528 -0.658 -0.670
O4 0.316 -0.242 -1.750
C5 0.174 -1.312 0.241
C6 0.718 -0.730 1.331
C7 0.784 0.680 1.583
C8 1.794 1.466 0.743
O9 2.178 1.319 -0.417
O10 2.250 2.684 1.489
H11 -2.049 -0.301 -2.795
H12 -3.074 0.442 -1.456
H13 -2.492 -1.479 -0.220
H14 -1.567 -2.194 -1.556
H15 -0.925 0.321 -0.253
H16 0.973 0.231 -1.710
H17 0.376 -2.371 0.136
H18 1.507 -1.402 2.055
H19 -0.090 1.094 1.832
H20 1.317 0.878 3.021
H21 2.660 3.175 1.020